## Bonds broken and formed, computed (isolated molecules, 298.15 K, bond dissociation enthalpies in kcal/mol, ±0.5 kcal/mol)

CCc1cc(CN)ccn1 + hydrogen fluoride (F) → NCF + 2-ethylpyridine (CCc1ccccn1)
Broken: C-C in CCc1cc(CN)ccn1 94.9, F-H in hydrogen fluoride (F) 136.3
Formed: C-F in NCF 113.6, C-H in 2-ethylpyridine (CCc1ccccn1) 111.7
ΔH = 231.2 - 225.3 = 5.9 kcal/mol